Conformers of C=CCNC(=S)N[SiH3], computed (isolated molecules, atoms numbered as in the SMILES, hydrogens last, ±0.4 kJ/mol)

conformer	shape	ΔE (kJ/mol)
1	C1-C2-C3-N4 121°; C2-C3-N4-C5 90°; C3-N4-C5-S6 7°; N4-C5-N7-Si8 -179°	0.00
2	C1-C2-C3-N4 -131°; C2-C3-N4-C5 74°; C3-N4-C5-S6 169°; N4-C5-N7-Si8 -180°	0.08
3	C1-C2-C3-N4 -119°; C2-C3-N4-C5 -164°; C3-N4-C5-S6 6°; N4-C5-N7-Si8 180°	1.20
4	C1-C2-C3-N4 9°; C2-C3-N4-C5 -96°; C3-N4-C5-S6 -5°; N4-C5-N7-Si8 179°	1.42
5	C1-C2-C3-N4 -119°; C2-C3-N4-C5 -171°; C3-N4-C5-S6 -175°; N4-C5-N7-Si8 179°	4.38